**Conformers, calculated (gas phase, atoms numbered as in the SMILES, hydrogens last, ±0.1 kcal/mol)**

CC(=O)N1C[C@@H](O)CC[C@@H]1C(N)=O:

conformer: shape | energy above the lowest (kcal/mol)
1: C1-C2-N4-C5 -21°; C5-C6-O7-H20 58°; C9-C10-C11-N12 174°; C10-C11-N12-H26 -9°; hydrogen bond N12-H···O3 2.09 Å | 0.00
2: C1-C2-N4-C5 -19°; C5-C6-O7-H20 175°; C9-C10-C11-N12 174°; C10-C11-N12-H26 -177°; hydrogen bond N12-H···O3 2.09 Å | 0.34
3: C1-C2-N4-C5 -17°; C5-C6-O7-H20 -67°; C9-C10-C11-N12 167°; C10-C11-N12-H26 0°; hydrogen bond N12-H···O3 2.07 Å | 1.22
4: C1-C2-N4-C5 -2°; C5-C6-O7-H20 169°; C9-C10-C11-N12 161°; C10-C11-N12-H26 11°; hydrogen bond N12-H···O3 2.03 Å | 1.80

CC(=O)N1C[C@@H](OC(F)(F)F)CO[C@@H]1F:

1: C1-C2-N4-C5 175°; C5-C6-O7-C8 -138°; C6-O7-C8-F9 -57° | 0.00
2: C1-C2-N4-C5 5°; C5-C6-O7-C8 -172°; C6-O7-C8-F9 44° | 1.41
3: C1-C2-N4-C5 -180°; C5-C6-O7-C8 -154°; C6-O7-C8-F9 -57° | 2.10
4: C1-C2-N4-C5 4°; C5-C6-O7-C8 -102°; C6-O7-C8-F9 177° | 2.95
5: C1-C2-N4-C5 6°; C5-C6-O7-C8 -151°; C6-O7-C8-F9 -176° | 3.18

CC(=O)N1C[C@@H](OC(F)(F)F)CO[C@H]1F:

1: C1-C2-N4-C5 -173°; C5-C6-O7-C8 -138°; C6-O7-C8-F9 -57° | 0.00
2: C1-C2-N4-C5 -173°; C5-C6-O7-C8 -107°; C6-O7-C8-F9 57° | 0.05
3: C1-C2-N4-C5 9°; C5-C6-O7-C8 -103°; C6-O7-C8-F9 -64° | 0.70
4: C1-C2-N4-C5 10°; C5-C6-O7-C8 -135°; C6-O7-C8-F9 -178° | 0.83
5: C1-C2-N4-C5 180°; C5-C6-O7-C8 -145°; C6-O7-C8-F9 -56° | 2.78

CC(=O)N1C[C@@]2(N(C)C)[C@@H](C[C@@H]1CF)C[C@@H]1CCCC[C@]12C#N:

1: C1-C2-N4-C5 10°; C5-C6-N7-C8 65°; C11-C12-C13-F14 -58°; C15 on C16 equatorial; C22 on C21 axial; C6 on C21 equatorial | 0.00
2: C1-C2-N4-C5 18°; C5-C6-N7-C8 147°; C11-C12-C13-F14 59°; C15 on C16 equatorial; C22 on C21 axial; C6 on C21 equatorial | 1.29
3: C1-C2-N4-C5 13°; C5-C6-N7-C8 -65°; C11-C12-C13-F14 59°; C15 on C16 equatorial; C22 on C21 axial; C6 on C21 equatorial | 1.33
4: C1-C2-N4-C5 10°; C5-C6-N7-C8 -79°; C11-C12-C13-F14 -64°; C15 on C16 equatorial; C22 on C21 axial; C6 on C21 equatorial | 2.03
5: C1-C2-N4-C5 -165°; C5-C6-N7-C8 -66°; C11-C12-C13-F14 -59°; C15 on C16 equatorial; C22 on C21 axial; C6 on C21 equatorial | 2.59

CC(=O)N1C[C@@]2(N(C)C)[C@@H](C[C@@H]1CF)C[C@H]1CCCC[C@@]12C#N:

1: C1-C2-N4-C5 6°; C5-C6-N7-C8 159°; C11-C12-C13-F14 -60°; C15 on C16 equatorial; C22 on C21 axial; C6 on C21 equatorial | 0.00
2: C1-C2-N4-C5 7°; C5-C6-N7-C8 -40°; C11-C12-C13-F14 -61°; C15 on C16 equatorial; C22 on C21 axial; C6 on C21 equatorial | 0.01
3: C1-C2-N4-C5 -174°; C5-C6-N7-C8 169°; C11-C12-C13-F14 60°; C15 on C16 equatorial; C22 on C21 axial; C6 on C21 equatorial | 0.31
4: C1-C2-N4-C5 10°; C5-C6-N7-C8 -40°; C11-C12-C13-F14 59°; C15 on C16 equatorial; C22 on C21 axial; C6 on C21 equatorial | 0.68
5: C1-C2-N4-C5 -176°; C5-C6-N7-C8 169°; C11-C12-C13-F14 -61°; C15 on C16 equatorial; C22 on C21 axial; C6 on C21 equatorial | 1.19

CC(=O)N1C[C@@]2(N(C)C)[C@@H](C[C@H]1CF)C[C@H]1CCCC[C@@]12C#N:

1: C1-C2-N4-C5 -2°; C5-C6-N7-C8 -45°; C11-C12-C13-F14 61°; C15 on C16 equatorial; C22 on C21 axial; C6 on C21 equatorial | 0.00
2: C1-C2-N4-C5 -9°; C5-C6-N7-C8 -43°; C11-C12-C13-F14 -56°; C15 on C16 equatorial; C22 on C21 axial; C6 on C21 equatorial | 0.16
3: C1-C2-N4-C5 -19°; C5-C6-N7-C8 -32°; C11-C12-C13-F14 -58°; C15 on C16 equatorial; C22 on C21 axial; C6 on C21 equatorial | 1.25
4: C1-C2-N4-C5 164°; C5-C6-N7-C8 100°; C11-C12-C13-F14 -66°; C15 on C16 equatorial; C22 on C21 axial; C6 on C21 equatorial | 2.75
5: C1-C2-N4-C5 172°; C5-C6-N7-C8 -45°; C11-C12-C13-F14 60°; C15 on C16 equatorial; C22 on C21 axial; C6 on C21 equatorial | 2.92